# Tautomers, calculated (isolated molecules, 298.15 K, ±1.4 kJ/mol)

tautomer A: tautomer B | ΔH (A to B) (kJ/mol) | ΔG (A to B) (kJ/mol)
Nc1cocc1O: NC1=COCC1=O | -25 | -24
Nc1cocc1O: N=C1COC=C1O | 15 | 18
Nc1cocc1O: N=C1COCC1=O | 14 | 16
Nc1cocc1S: N=C1COCC1=S | 60 | 61
Nc1cocc1S: N=C1COC=C1S | 26 | 27
Nc1cocc1S: NC1=COCC1=S | 14 | 16
O=C(O)c1cocc1S: O=C(O)C1=COCC1=S | 22 | 24
O=Cc1cocc1O: O=CC1=COCC1=O | 1 | -3